Conformers (computed, isolated molecules, atoms numbered as in the SMILES, hydrogens last, machine-learned potential, ±0.4 kJ/mol)

COC(=O)CC(=O)/C=C\CS

conformer: shape, ΔE (kJ/mol)
1: C1-O2-C3-O4 -1°; O2-C3-C5-C6 -88°; C3-C5-C6-O7 134°; C5-C6-C8-C9 165°; C8-C9-C10-S11 94°, 0.00
2: C1-O2-C3-O4 -4°; O2-C3-C5-C6 -84°; C3-C5-C6-O7 2°; C5-C6-C8-C9 165°; C8-C9-C10-S11 93°, 0.16
3: C1-O2-C3-O4 0°; O2-C3-C5-C6 -143°; C3-C5-C6-O7 108°; C5-C6-C8-C9 -159°; C8-C9-C10-S11 -96°, 1.23
4: C1-O2-C3-O4 0°; O2-C3-C5-C6 -171°; C3-C5-C6-O7 112°; C5-C6-C8-C9 -157°; C8-C9-C10-S11 -96°, 1.23
5: C1-O2-C3-O4 -1°; O2-C3-C5-C6 174°; C3-C5-C6-O7 105°; C5-C6-C8-C9 141°; C8-C9-C10-S11 -106°, 1.44

COC(=O)CC(=O)/C=C\C[N+](=O)[O-]

1: C1-O2-C3-O4 0°; O2-C3-C5-C6 -114°; C3-C5-C6-O7 119°; C5-C6-C8-C9 -173°; C8-C9-C10-N11 174°, 0.00
2: C1-O2-C3-O4 0°; O2-C3-C5-C6 171°; C3-C5-C6-O7 -115°; C5-C6-C8-C9 177°; C8-C9-C10-N11 -179°, 0.17
3: C1-O2-C3-O4 0°; O2-C3-C5-C6 -173°; C3-C5-C6-O7 117°; C5-C6-C8-C9 180°; C8-C9-C10-N11 -177°, 0.24
4: C1-O2-C3-O4 0°; O2-C3-C5-C6 169°; C3-C5-C6-O7 -113°; C5-C6-C8-C9 173°; C8-C9-C10-N11 -171°, 0.30
5: C1-O2-C3-O4 0°; O2-C3-C5-C6 -166°; C3-C5-C6-O7 114°; C5-C6-C8-C9 -167°; C8-C9-C10-N11 167°, 0.38

COC(=O)C/C=C/C(=O)CBr

1: C1-O2-C3-O4 0°; O2-C3-C5-C6 171°; C3-C5-C6-C7 -130°; C6-C7-C8-O9 -177°; C7-C8-C10-Br11 75°, 0.00
2: C1-O2-C3-O4 1°; O2-C3-C5-C6 -152°; C3-C5-C6-C7 137°; C6-C7-C8-O9 -175°; C7-C8-C10-Br11 75°, 2.42
3: C1-O2-C3-O4 -1°; O2-C3-C5-C6 161°; C3-C5-C6-C7 -134°; C6-C7-C8-O9 178°; C7-C8-C10-Br11 -75°, 2.50
4: C1-O2-C3-O4 1°; O2-C3-C5-C6 -160°; C3-C5-C6-C7 136°; C6-C7-C8-O9 0°; C7-C8-C10-Br11 -60°, 2.98
5: C1-O2-C3-O4 -1°; O2-C3-C5-C6 -44°; C3-C5-C6-C7 -120°; C6-C7-C8-O9 176°; C7-C8-C10-Br11 -73°, 3.33

COC(=O)C/C=C\C(=O)CBr

1: C1-O2-C3-O4 0°; O2-C3-C5-C6 177°; C3-C5-C6-C7 180°; C6-C7-C8-O9 0°; C7-C8-C10-Br11 -64°, 0.00
2: C1-O2-C3-O4 0°; O2-C3-C5-C6 176°; C3-C5-C6-C7 -175°; C6-C7-C8-O9 -3°; C7-C8-C10-Br11 65°, 0.10
3: C1-O2-C3-O4 0°; O2-C3-C5-C6 173°; C3-C5-C6-C7 -170°; C6-C7-C8-O9 -7°; C7-C8-C10-Br11 -63°, 0.19
4: C1-O2-C3-O4 2°; O2-C3-C5-C6 167°; C3-C5-C6-C7 -65°; C6-C7-C8-O9 -5°; C7-C8-C10-Br11 63°, 3.61